Calculated conformers (gas phase, atoms numbered as in the SMILES, hydrogens last, ±0.4 kJ/mol)

**O[C@@H]1CC[C@H](c2cccs2)CC1**

conformer	shape	ΔE (kJ/mol)
1	H13-O1-C2-C3 179°; C4-C5-C6-C7 117°; O1 on C2 axial; C6 on C5 equatorial	0.0
2	H13-O1-C2-C3 60°; C4-C5-C6-C7 -62°; O1 on C2 axial; C6 on C5 equatorial	5.5
3	H13-O1-C2-C3 -175°; C4-C5-C6-C7 117°	24.8
4	H13-O1-C2-C3 -55°; C4-C5-C6-C7 127°	26.7
5	H13-O1-C2-C3 53°; C4-C5-C6-C7 119°	27.1

**O[C@@H]1CC[C@@H](c2cccs2)CC1**

conformer	shape	ΔE (kJ/mol)
1	H13-O1-C2-C3 180°; C4-C5-C6-C7 -118°; O1 on C2 equatorial; C6 on C5 equatorial	0.0
2	H13-O1-C2-C3 62°; C4-C5-C6-C7 61°; O1 on C2 equatorial; C6 on C5 equatorial	3.3
3	H13-O1-C2-C3 179°; C4-C5-C6-C7 -126°	24.9
4	H13-O1-C2-C3 -174°; C4-C5-C6-C7 -117°	25.1
5	H13-O1-C2-C3 179°; C4-C5-C6-C7 53°	27.7

**OC1CCCCC1 (cyclohexanol)**

conformer	shape	ΔE (kJ/mol)
1	H8-O1-C2-C3 -178°; O1 on C2 equatorial	0.0
2	H8-O1-C2-C3 -57°; O1 on C2 axial	2.2
3	H8-O1-C2-C3 61°; O1 on C2 axial	4.6
4	H8-O1-C2-C3 58°	26.4
5	H8-O1-C2-C3 -176°	27.7

**OC[C@@H]1CC[C@@H](B(O)O)CC1**

conformer	shape	ΔE (kJ/mol)
1	H12-O1-C2-C3 -179°; O1-C2-C3-C4 -176°; C5-C6-B7-O8 -51°; C6-B7-O8-H21 -179°; C6-B7-O9-H22 -1°; C2 on C3 equatorial; B7 on C6 equatorial	0.0
2	H12-O1-C2-C3 66°; O1-C2-C3-C4 -175°; C5-C6-B7-O8 -49°; C6-B7-O8-H21 -179°; C6-B7-O9-H22 -1°; C2 on C3 equatorial; B7 on C6 equatorial	0.6
3	H12-O1-C2-C3 -69°; O1-C2-C3-C4 64°; C5-C6-B7-O8 -50°; C6-B7-O8-H21 -179°; C6-B7-O9-H22 0°; C2 on C3 equatorial; B7 on C6 equatorial	1.7

**OC[C@@H]1CC[C@H](Br)CC1**

conformer	shape	ΔE (kJ/mol)
1	H10-O1-C2-C3 179°; O1-C2-C3-C4 -62°; C2 on C3 equatorial; Br7 on C6 axial	0.0
2	H10-O1-C2-C3 74°; O1-C2-C3-C4 -64°; C2 on C3 equatorial; Br7 on C6 axial	0.9
3	H10-O1-C2-C3 180°; O1-C2-C3-C4 62°; C2 on C3 equatorial; Br7 on C6 axial	3.4
4	H10-O1-C2-C3 178°; O1-C2-C3-C4 -60°; C2 on C3 axial; Br7 on C6 equatorial	5.3
5	H10-O1-C2-C3 179°; O1-C2-C3-C4 64°; C2 on C3 axial; Br7 on C6 equatorial	11.2

**OC[C@@H]1CC[C@@H](Br)CC1**

conformer	shape	ΔE (kJ/mol)
1	H10-O1-C2-C3 -180°; O1-C2-C3-C4 -62°; C2 on C3 equatorial; Br7 on C6 equatorial	0.0
2	H10-O1-C2-C3 -180°; O1-C2-C3-C4 62°; C2 on C3 equatorial; Br7 on C6 equatorial	0.8
3	H10-O1-C2-C3 -66°; O1-C2-C3-C4 -59°; C2 on C3 equatorial; Br7 on C6 equatorial	0.8
4	H10-O1-C2-C3 74°; O1-C2-C3-C4 61°; C2 on C3 equatorial; Br7 on C6 equatorial	2.4
5	H10-O1-C2-C3 -63°; O1-C2-C3-C4 -58°; C2 on C3 axial; Br7 on C6 axial	7.3